# Geometry and vibrations of C=CCC(CC(C)=O)(OC)OC, C9H16O3, computed (gas phase, Å, at the energy minimum)

28
C9H16O3
C -3.2891 0.6230 -1.0085
C -2.3199 -0.2590 -0.7725
C -1.4184 -0.2012 0.4224
C -0.0008 0.2877 0.1136
C 0.6677 -0.4637 -1.0423
C 0.7789 -1.9523 -0.7685
C 2.0939 -2.4537 -0.2418
O -0.1587 -2.6935 -0.9757
O 0.8729 0.0881 1.2095
C 0.4663 0.6849 2.4311
O -0.1460 1.6572 -0.1706
C 1.0389 2.3533 -0.5151
H -3.4700 1.4512 -0.3360
H -3.9229 0.5401 -1.8797
H -2.1582 -1.0825 -1.4573
H -1.8399 0.4820 1.1594
H -1.3373 -1.1912 0.8727
H 0.0716 -0.3128 -1.9402
H 1.6615 -0.0445 -1.1900
H 2.0222 -3.5097 -0.0018
H 2.8650 -2.2990 -0.9983
H 2.3754 -1.8722 0.6350
H 1.3348 0.6636 3.0829
H -0.3436 0.1249 2.8997
H 0.1513 1.7172 2.2790
H 1.3437 2.1439 -1.5415
H 1.8567 2.1079 0.1637
H 0.8041 3.4101 -0.4292

Frequencies (harmonic, cm-1): 34, 66, 81, 104, 110, 124, 143, 154, 180, 200, 227, 244, 296, 345, 366, 395, 423, 453, 488, 536, 567, 636, 675, 784, 833, 868, 906, 938, 960, 987, 1010, 1035, 1045, 1088, 1099, 1135, 1157, 1182, 1185, 1195, 1218, 1226, 1242, 1274, 1314, 1325, 1341, 1364, 1393, 1455, 1467, 1472, 1475, 1481, 1485, 1487, 1507, 1511, 1521, 1526, 1695, 1767, 3026, 3032, 3043, 3056, 3075, 3095, 3103, 3112, 3119, 3137, 3142, 3142, 3143, 3166, 3173, 3235
Zero-point energy: 151.0 kcal/mol
Entropy at 298.15 K (vibrations below 60 cm^-1 counted as 60): 497.6 J/(mol K)
Rotational constants (GHz): 0.991, 0.828, 0.605